## Bond lengths and angles (calculated, gas phase, atoms numbered as in the SMILES, hydrogens last)

### C=C[C@@H](Nc1ccccn1)c1c(C(C)=O)nsc1CCO

bond     length (Å)
C1=C2    1.331
C2-C3    1.507
C3-N4    1.455
N4-C5    1.376
C5:C6    1.410
C6:C7    1.376
C7:C8    1.398
C8:C9    1.380
C9:N10   1.342
C3-C11   1.510
C11:C12  1.432
C12-C13  1.493
C13-C14  1.501
C13=O15  1.218
C12:N16  1.324
N16:S17  1.634
S17:C18  1.715
C18-C19  1.498
C19-C20  1.519
C20-O21  1.422
N10:C5   1.334
C18:C11  1.377

angle       value (degrees)
C1-C2-C3    125.6
C2-C3-N4    109.8
C2-C3-C11   113.6
N4-C3-C11   112.7
C3-N4-C5    119.5
N4-C5-C6    119.4
N4-C5-N10   118.2
C6-C5-N10   122.4
C5-C6-C7    118.7
C6-C7-C8    119.4
C7-C8-C9    117.6
C8-C9-N10   124.3
C9-N10-C5   117.6
C3-C11-C12  126.1

### C=C[C@@](O)(C#N)Sc1nc(Cl)ncc1S(=O)(=O)Nc1nscc1S

bond      length (Å)
C1=C2     1.331
C2-C3     1.509
C3-O4     1.386
C3-C5     1.473
C5#N6     1.156
C3-S7     1.879
S7-C8     1.751
C8:N9     1.339
N9:C10    1.328
C10-Cl11  1.716
C10:N12   1.321
N12:C13   1.334
C13:C14   1.388
C14-S15   1.762
S15=O16   1.424
S15=O17   1.417
S15-N18   1.643
N18-C19   1.390
C19:N20   1.312
N20:S21   1.651
S21:C22   1.695
C22:C23   1.369
C23-S24   1.760
C14:C8    1.399
C23:C19   1.431

angle        value (degrees)
C1-C2-C3     124.6
C2-C3-O4     113.5
C2-C3-C5     110.9
C2-C3-S7     109.2
O4-C3-C5     108.1
O4-C3-S7     112.9
C5-C3-S7     101.6
C3-C5-N6     176.7
C3-S7-C8     100.2
S7-C8-N9     118.5
S7-C8-C14    121.5
N9-C8-C14    120.0
C8-N9-C10    116.9
N9-C10-Cl11  115.3

### C=CC(O)(C=C)c1cnon1

bond     length (Å)
C1=C2    1.329
C2-C3    1.514
C3-O4    1.411
C3-C5    1.514
C5=C6    1.329
C3-C7    1.507
C7:C8    1.420
C8:N9    1.301
N9:O10   1.367
O10:N11  1.369
N11:C7   1.301

angle       value (degrees)
C1-C2-C3    124.2
C2-C3-O4    112.4
C2-C3-C5    109.1
C2-C3-C7    109.0
O4-C3-C5    112.4
O4-C3-C7    104.8
C5-C3-C7    109.0
C3-C5-C6    124.2
C3-C7-C8    128.8
C3-C7-N11   122.5
C8-C7-N11   108.7
C7-C8-N9    108.7
C8-N9-O10   105.8
N9-O10-N11  111.0

### C=C[C@@](O)(C=O)c1nnc[nH]1

bond     length (Å)
C1=C2    1.329
C2-C3    1.511
C3-O4    1.400
C3-C5    1.531
C5=O6    1.206
C3-C7    1.502
C7:N8    1.306
N8:N9    1.385
N9:C10   1.306
C10:N11  1.362
N11:C7   1.354

angle       value (degrees)
C1-C2-C3    122.9
C2-C3-O4    113.0
C2-C3-C5    107.8
C2-C3-C7    110.1
O4-C3-C5    108.9
O4-C3-C7    109.3
C5-C3-C7    107.5
C3-C5-O6    120.4
C3-C7-N8    126.1
C3-C7-N11   123.0
N8-C7-N11   110.9
C7-N8-N9    107.0
N8-N9-C10   106.9
N9-C10-N11  110.7

### C=C[C@@](O)(Cl)OC(=O)c1cnsn1

bond     length (Å)
C1=C2    1.328
C2-C3    1.491
C3-O4    1.352
C3-Cl5   1.820
C3-O6    1.437
O6-C7    1.335
C7=O8    1.209
C7-C9    1.480
C9:C10   1.418
C10:N11  1.321
N11:S12  1.628
S12:N13  1.617
N13:C9   1.325

angle       value (degrees)
C1-C2-C3    122.6
C2-C3-O4    112.2
C2-C3-Cl5   108.1
C2-C3-O6    105.9
O4-C3-Cl5   111.2
O4-C3-O6    113.2
Cl5-C3-O6   105.9
C3-O6-C7    117.9
O6-C7-O8    125.5
O6-C7-C9    112.5
O8-C7-C9    122.0
C7-C9-C10   123.0
C7-C9-N13   123.0
C10-C9-N13  114.0

### C=C[C@@](O)(F)[C@@H](C)c1c(C(=O)O)c(/C=N\O)cc2nn[nH]c12

bond     length (Å)
C1=C2    1.330
C2-C3    1.501
C3-O4    1.375
C3-F5    1.415
C3-C6    1.532
C6-C7    1.529
C6-C8    1.510
C8:C9    1.386
C9-C10   1.499
C10=O11  1.202
C10-O12  1.349
C9:C13   1.431
C13-C14  1.470
C14=N15  1.282
N15-O16  1.395
C13:C17  1.387
C17:C18  1.395
C18:N19  1.377
N19:N20  1.290
N20:N21  1.352
N21:C22  1.357
C22:C8   1.407
C22:C18  1.396

angle      value (degrees)
C1-C2-C3   123.0
C2-C3-O4   113.9
C2-C3-F5   105.9
C2-C3-C6   113.8
O4-C3-F5   107.7
O4-C3-C6   106.8
F5-C3-C6   108.4
C3-C6-C7   111.9
C3-C6-C8   113.4
C7-C6-C8   111.7
C6-C8-C9   122.0
C6-C8-C22  123.5
C9-C8-C22  114.5
C8-C9-C10  117.7